## Conformers (calculated, isolated molecules, atoms numbered as in the SMILES, hydrogens last, ±0.4 kJ/mol)

### C=C/C=C(/F)C(=O)Br

{"conformer": "1", "shape": "C1-C2-C3-C4 180°; C3-C4-C6-O7 0°", "energy_above_the_lowest_kj_per_mol": 0.00}
{"conformer": "2", "shape": "C1-C2-C3-C4 -180°; C3-C4-C6-O7 179°", "energy_above_the_lowest_kj_per_mol": 14.56}
{"conformer": "3", "shape": "C1-C2-C3-C4 -39°; C3-C4-C6-O7 27°", "energy_above_the_lowest_kj_per_mol": 22.64}
{"conformer": "4", "shape": "C1-C2-C3-C4 -45°; C3-C4-C6-O7 133°", "energy_above_the_lowest_kj_per_mol": 31.57}

### C=C/C=C(\F)C(=O)Br

{"conformer": "1", "shape": "C1-C2-C3-C4 -180°; C3-C4-C6-O7 -180°", "energy_above_the_lowest_kj_per_mol": 0.00}
{"conformer": "2", "shape": "C1-C2-C3-C4 -180°; C3-C4-C6-O7 0°", "energy_above_the_lowest_kj_per_mol": 1.13}
{"conformer": "3", "shape": "C1-C2-C3-C4 0°; C3-C4-C6-O7 180°", "energy_above_the_lowest_kj_per_mol": 11.39}
{"conformer": "4", "shape": "C1-C2-C3-C4 2°; C3-C4-C6-O7 0°", "energy_above_the_lowest_kj_per_mol": 11.64}

### c1ccc(CC[C@@]23CCCC[C@H]2CNCO3)cc1

{"conformer": "1", "shape": "C3-C4-C5-C6 84°; C4-C5-C6-C7 175°; C5-C6-C7-C8 63°; C6 on C7 axial; O16 on C7 equatorial; C13 on C12 equatorial; C6 on C7 axial; C8 on C7 equatorial; C11 on C12 equatorial", "energy_above_the_lowest_kj_per_mol": 0.00}
{"conformer": "2", "shape": "C3-C4-C5-C6 -87°; C4-C5-C6-C7 168°; C5-C6-C7-C8 57°", "energy_above_the_lowest_kj_per_mol": 2.56}
{"conformer": "3", "shape": "C3-C4-C5-C6 122°; C4-C5-C6-C7 -88°; C5-C6-C7-C8 67°; C6 on C7 axial; O16 on C7 equatorial; C13 on C12 equatorial; C6 on C7 axial; C8 on C7 equatorial; C11 on C12 equatorial", "energy_above_the_lowest_kj_per_mol": 4.71}
{"conformer": "4", "shape": "C3-C4-C5-C6 71°; C4-C5-C6-C7 87°; C5-C6-C7-C8 67°", "energy_above_the_lowest_kj_per_mol": 10.54}
{"conformer": "5", "shape": "C3-C4-C5-C6 105°; C4-C5-C6-C7 -69°; C5-C6-C7-C8 79°", "energy_above_the_lowest_kj_per_mol": 11.06}

### C=C[C@@]12CCCC[C@@H]1CCC2

{"conformer": "1", "shape": "C1-C2-C3-C4 10°; C2 on C3 axial; C11 on C3 equatorial; C9 on C8 axial", "energy_above_the_lowest_kj_per_mol": 0.00}
{"conformer": "2", "shape": "C1-C2-C3-C4 121°; C2 on C3 equatorial; C11 on C3 axial; C9 on C8 equatorial", "energy_above_the_lowest_kj_per_mol": 0.69}
{"conformer": "3", "shape": "C1-C2-C3-C4 -130°; C2 on C3 axial; C11 on C3 equatorial; C9 on C8 axial", "energy_above_the_lowest_kj_per_mol": 1.15}
{"conformer": "4", "shape": "C1-C2-C3-C4 109°; C2 on C3 axial; C11 on C3 equatorial; C9 on C8 axial", "energy_above_the_lowest_kj_per_mol": 3.20}
{"conformer": "5", "shape": "C1-C2-C3-C4 -116°; C2 on C3 equatorial; C11 on C3 axial; C9 on C8 equatorial", "energy_above_the_lowest_kj_per_mol": 3.82}

### C=C[C@@]12CCCC[C@H]1CCC2

{"conformer": "1", "shape": "C1-C2-C3-C4 122°; C2 on C3 axial; C11 on C3 equatorial; C9 on C8 equatorial", "energy_above_the_lowest_kj_per_mol": 0.00}
{"conformer": "2", "shape": "C1-C2-C3-C4 -130°; C2 on C3 axial; C11 on C3 equatorial; C9 on C8 equatorial", "energy_above_the_lowest_kj_per_mol": 5.60}
{"conformer": "3", "shape": "C1-C2-C3-C4 125°", "energy_above_the_lowest_kj_per_mol": 22.26}
{"conformer": "4", "shape": "C1-C2-C3-C4 -134°", "energy_above_the_lowest_kj_per_mol": 28.18}

### O=C(Oc1cccc([C@@H](O)c2cccs2)c1)c1ccc[nH]1

{"conformer": "1", "shape": "O1-C2-O3-C4 -3°; C2-O3-C4-C5 120°; C7-C8-C9-O10 146°; C8-C9-O10-H26 159°; C8-C9-C11-C12 -29°", "energy_above_the_lowest_kj_per_mol": 0.00}
{"conformer": "2", "shape": "O1-C2-O3-C4 1°; C2-O3-C4-C5 -117°; C7-C8-C9-O10 -7°; C8-C9-O10-H26 84°; C8-C9-C11-C12 -4°", "energy_above_the_lowest_kj_per_mol": 0.05}
{"conformer": "3", "shape": "O1-C2-O3-C4 -1°; C2-O3-C4-C5 109°; C7-C8-C9-O10 -13°; C8-C9-O10-H26 170°; C8-C9-C11-C12 120°", "energy_above_the_lowest_kj_per_mol": 1.49}
{"conformer": "4", "shape": "O1-C2-O3-C4 1°; C2-O3-C4-C5 63°; C7-C8-C9-O10 5°; C8-C9-O10-H26 172°; C8-C9-C11-C12 121°", "energy_above_the_lowest_kj_per_mol": 1.50}
{"conformer": "5", "shape": "O1-C2-O3-C4 -1°; C2-O3-C4-C5 61°; C7-C8-C9-O10 -11°; C8-C9-O10-H26 168°; C8-C9-C11-C12 123°", "energy_above_the_lowest_kj_per_mol": 1.53}